A distorted molecule: computed positions (Å) and forces (eV/Å, ±0.009); atoms in the order of the SMILES, hydrogens last

**C=C[C@@H]1C=C1Cl**

Energy above the relaxed shape: 0.28 eV

atom x y z Fx Fy Fz
C1 -1.07 1.56 0.77 -1.41 -4.04 0.67
C2 -0.11 0.82 0.19 0.69 3.43 -0.36
C3 -0.08 -0.60 0.00 -0.42 -0.98 0.71
C4 1.25 -1.33 -0.02 1.75 -0.46 1.59
C5 0.64 -1.23 -1.12 -0.81 -0.21 -2.36
Cl6 0.53 -1.56 -2.79 0.09 0.13 0.54
H7 -1.94 1.00 1.24 1.02 0.75 -0.69
H8 -1.12 2.58 0.89 0.42 2.12 0.01
H9 0.75 1.38 -0.22 -0.47 -0.51 0.16
H10 -0.91 -1.10 0.46 -0.37 -0.37 0.00
H11 2.12 -1.63 0.57 -0.49 0.13 -0.26